**Calculated reaction thermochemistry (isolated molecules, 298.15 K, ±0.6 kcal/mol)**

reaction: ΔH (kcal/mol); Gibbs energy of reaction (kcal/mol)
O=C(OCF)C(O)Cl + chlorine, ClCl ⇌ O=C(OCF)C(O)(Cl)Cl + hydrogen chloride, Cl: -24.0; -23.2